Isomers (calculated, isolated molecules, 298.15 K)

C11H11NO3 (±0.2 kcal/mol)

isomer: relative enthalpy (kcal/mol)
- NC(=O)/C=C/[C@@H](C=O)Oc1ccccc1: 1.1
- NC(=O)/C=C\[C@@H](C=O)Oc1ccccc1: 0.0

C4H6BrNO2 (±0.18 kcal/mol)

- CC(=O)O[C@@H]1N[C@@H]1Br: 0.7
- CC(=O)O[C@@H]1N[C@H]1Br: 0.0

C11H11F3 (±0.6 kcal/mol)

- FC(F)(F)c1cccc(CC2CC2)c1: 30.7
- FC(F)(F)c1cccc(C2CCC2)c1: 28.4
- FC(F)(F)[C@@H]1CCCc2ccccc21: 2.6
- FC(F)(F)[C@@H]1CCc2ccccc2C1: 0.0

C6H12O2 (±0.18 kcal/mol)

- CC/C=C\COOC: 1.0
- CC/C=C/COOC: 0.0